**Bonds broken and formed, computed (gas phase, 298.15 K, bond dissociation enthalpies in kJ/mol, machine-learned potential, ±2 kJ/mol)**

COC(C)(O)C(C)(C)C + hydrogen bromide, Br -> COC(C)(O)C(C)(C)Br + methane, C: ΔH -6 kJ/mol
  broken: C-C in COC(C)(O)C(C)(C)C 358, Br-H in hydrogen bromide, Br 365
  formed: C-Br in COC(C)(O)C(C)(C)Br 291, C-H in methane, C 438

COC(C)(O)C(C)=O + hydrogen sulfide, S -> methanethiol, CS + COC(O)C(C)=O: ΔH 40 kJ/mol
  broken: C-C in COC(C)(O)C(C)=O 301, S-H in hydrogen sulfide, S 380
  formed: C-S in methanethiol, CS 311, C-H in COC(O)C(C)=O 330